Conformers, computed (isolated molecules, atoms numbered as in the SMILES, hydrogens last, from a machine-learned potential, ±0.4 kJ/mol):

C#CCCSSCc1ccco1:

conformer: shape | ΔE (kJ/mol)
1: C2-C3-C4-S5 179°; C3-C4-S5-S6 -62°; C4-S5-S6-C7 -88°; S5-S6-C7-C8 58°; S6-C7-C8-C9 -109° | 0.0
2: C2-C3-C4-S5 -65°; C3-C4-S5-S6 -64°; C4-S5-S6-C7 -89°; S5-S6-C7-C8 58°; S6-C7-C8-C9 -106° | 3.1
3: C2-C3-C4-S5 -180°; C3-C4-S5-S6 56°; C4-S5-S6-C7 83°; S5-S6-C7-C8 -63°; S6-C7-C8-C9 -73° | 5.6
4: C2-C3-C4-S5 -179°; C3-C4-S5-S6 -176°; C4-S5-S6-C7 89°; S5-S6-C7-C8 -57°; S6-C7-C8-C9 105° | 5.7
5: C2-C3-C4-S5 -68°; C3-C4-S5-S6 179°; C4-S5-S6-C7 -91°; S5-S6-C7-C8 58°; S6-C7-C8-C9 -101° | 6.6

CCO[C@H]1C[C@]1(NS(=O)(=O)[C@@H]1SCCCN1C(F)F)C(C)(C)C:

1: C1-C2-O3-C4 165°; C2-O3-C4-C5 89°; C5-C6-N7-S8 -52°; C6-N7-S8-O9 -8°; N7-S8-C11-S12 -172°; S8 on C11 axial; C17 on N16 axial | 0.0
2: C1-C2-O3-C4 67°; C2-O3-C4-C5 64°; C5-C6-N7-S8 -42°; C6-N7-S8-O9 -34°; N7-S8-C11-S12 -166°; S8 on C11 axial; C17 on N16 axial; hydrogen bond N7-H···O3 2.08 Å | 7.4
3: C1-C2-O3-C4 180°; C2-O3-C4-C5 72°; C5-C6-N7-S8 -69°; C6-N7-S8-O9 -169°; N7-S8-C11-S12 178°; S8 on C11 axial; C17 on N16 axial; hydrogen bond N7-H···O3 2.07 Å | 9.4
4: C1-C2-O3-C4 -85°; C2-O3-C4-C5 174°; C5-C6-N7-S8 120°; C6-N7-S8-O9 19°; N7-S8-C11-S12 -173°; S8 on C11 axial; C17 on N16 axial | 16.2
5: C1-C2-O3-C4 -178°; C2-O3-C4-C5 80°; C5-C6-N7-S8 -84°; C6-N7-S8-O9 -48°; N7-S8-C11-S12 -70°; S8 on C11 axial; C17 on N16 axial; hydrogen bond N7-H···O3 2.05 Å | 20.3